Electron affinities of radicals (calculated, gas phase, 298.15 K, from a machine-learned potential, ±0.02 eV):

| radical | anion | electron affinity (eV) |
| --- | --- | --- |
| CN1CC[C](S(C)(=O)=O)CC1 | CN1CC[C-](S(C)(=O)=O)CC1 | 1.881 |
| [CH2]S(=O)(=O)C1CCN(C)CC1 | [CH2-]S(=O)(=O)C1CCN(C)CC1 | 2.302 |
| [CH2]C(=O)Oc1c[nH]c(Br)n1 | [CH2-]C(=O)Oc1c[nH]c(Br)n1 | 2.163 |
| CC(=O)OC1=C[N]C(Br)=N1 | CC(=O)Oc1c[n-]c(Br)n1 | 3.139 |